# Calculated vibrations of CO[C@H]1CCC[C@H](C(N)=O)N1, C7H14N2O2 (isolated molecules, harmonic)

Vibrational wavenumbers, cm⁻¹: 61, 75, 107, 141, 190, 224, 236, 301, 333, 346, 365, 441, 460, 537, 557, 574, 631, 704, 746, 823, 824, 873, 890, 926, 945, 970, 1046, 1076, 1092, 1110, 1126, 1129, 1165, 1184, 1202, 1222, 1244, 1297, 1312, 1351, 1365, 1373, 1391, 1391, 1396, 1413, 1478, 1479, 1490, 1501, 1502, 1507, 1522, 1602, 1769, 2990, 3011, 3021, 3034, 3047, 3052, 3056, 3097, 3107, 3113, 3139, 3518, 3588, 3731
Zero-point energy: 577.3 kJ/mol
Entropy at 298.15 K (vibrations below 60 cm^-1 counted as 60): 430.6 J/(mol K)
Rotational constants (GHz): 1.668, 0.795, 0.665